**Calculated bond dissociation enthalpies (isolated molecules, 298.15 K, ±0.019 eV)**

CC(=O)CC(C)C

bond,radicals formed,bond dissociation enthalpy (eV)
C-C,[CH2]C(C)=O + C[CH]C,3.579
C-C,C[C]=O + [CH2]C(C)C,3.638
C-C,[CH3] + CC(C)C[C]=O,3.654
C-C,C[CH]CC(C)=O + [CH3],3.840
C-H,CC(=O)[CH]C(C)C + [H],4.000
C-H,[CH2]C(=O)CC(C)C + [H],4.181
C-H,C[C](C)CC(C)=O + [H],4.193
C-H,[CH2]C(C)CC(C)=O + [H],4.412

CC(=O)CC(F)F

bond,radicals formed,bond dissociation enthalpy (eV)
C-C,C[C]=O + [CH2]C(F)F,3.664
C-C,[CH3] + O=[C]CC(F)F,3.733
C-C,[CH2]C(C)=O + F[CH]F,3.852
C-H,CC(=O)[CH]C(F)F + [H],4.167
C-H,[CH2]C(=O)CC(F)F + [H],4.173
C-H,CC(=O)C[C](F)F + [H],4.423
C-F,CC(=O)C[CH]F + [F],5.235

CC(=O)CCC(C)=O

bond,radicals formed,bond dissociation enthalpy (eV)
C-C,[CH2]C(C)=O + [CH2]C(C)=O,3.503
C-C,C[C]=O + [CH2]CC(C)=O,3.716
C-C,[CH3] + CC(=O)CC[C]=O,3.730
C-H,CC(=O)[CH]CC(C)=O + [H],4.070
C-H,[CH2]C(=O)CCC(C)=O + [H],4.191

CC(=O)CCN

bond,radicals formed,bond dissociation enthalpy (eV)
C-C,[CH2]C(C)=O + [CH2]N,3.394
C-C,[CH3] + NCC[C]=O,3.688
C-C,C[C]=O + [CH2]CN,3.701
C-N,[CH2]CC(C)=O + [NH2],3.769
C-H,CC(=O)C[CH]N + [H],3.992
C-H,CC(=O)[CH]CN + [H],4.059
C-H,[CH2]C(=O)CCN + [H],4.182
N-H,CC(=O)CC[NH] + [H],4.374

CC(=O)COC(F)(F)F

bond,radicals formed,bond dissociation enthalpy (eV)
C-C,C[C]=O + [CH2]OC(F)(F)F,3.539
C-C,[CH3] + O=[C]COC(F)(F)F,3.761
C-H,CC(=O)[CH]OC(F)(F)F + [H],3.903
C-O,[CH2]C(C)=O + [O]C(F)(F)F,3.914
C-H,[CH2]C(=O)COC(F)(F)F + [H],4.151
C-O,CC(=O)C[O] + F[C](F)F,4.456
C-F,CC(=O)CO[C](F)F + [F],5.556

CC(=O)CS

bond,radicals formed,bond dissociation enthalpy (eV)
C-S,[CH2]C(C)=O + [SH],2.964
C-C,C[C]=O + [CH2]S,3.322
C-H,CC(=O)[CH]S + [H],3.539
C-C,[CH3] + O=[C]CS,3.679
S-H,CC(=O)C[S] + [H],3.802
C-H,[CH2]C(=O)CS + [H],4.171

CC(=O)CS(C)(=O)=O

bond,radicals formed,bond dissociation enthalpy (eV)
C-S,[CH2]C(C)=O + C[S](=O)=O,2.843
C-S,CC(=O)C[S](=O)=O + [CH3],3.222
C-C,C[C]=O + [CH2]S(C)(=O)=O,3.717
C-C,[CH3] + CS(=O)(=O)C[C]=O,3.822
C-H,[CH2]C(=O)CS(C)(=O)=O + [H],4.178
C-H,CC(=O)[CH]S(C)(=O)=O + [H],4.294
C-H,[CH2]S(=O)(=O)CC(C)=O + [H],4.537

CC(=O)C[N+](=O)[O-]

bond,radicals formed,bond dissociation enthalpy (eV)
C-N,[CH2]C(C)=O + O=[N+][O-],2.254
C-C,C[C]=O + [CH2][N+](=O)[O-],3.482
C-C,[CH3] + O=[C]C[N+](=O)[O-],3.769
C-H,CC(=O)[CH][N+](=O)[O-] + [H],4.159
C-H,[CH2]C(=O)C[N+](=O)[O-] + [H],4.172